## Bond dissociation enthalpies, calculated (gas phase, 298.15 K, machine-learned potential, ±1.8 kJ/mol)

### CS(=O)CPBr

bond: radicals formed | bond dissociation enthalpy (kJ/mol)
C-S: C[S]=O + [CH2]PBr | 209.4
C-S: methyl radical ([CH3]) + O=[S]CPBr | 226.2
Br-P: CS(=O)C[PH] + bromine atom ([Br]) | 284.2
C-P: [CH2]S(C)=O + [PH]Br | 292.2
P-H: CS(=O)C[P]Br + hydrogen atom ([H]) | 323.7
C-H: CS(=O)[CH]PBr + hydrogen atom ([H]) | 395.6
C-H: [CH2]S(=O)CPBr + hydrogen atom ([H]) | 422.6

### CS(=O)PCCC(=O)O

P-S: C[S]=O + O=C(O)CC[PH] | 175.1
C-S: methyl radical ([CH3]) + O=[S]PCCC(=O)O | 227.2
C-P: CS(=O)[PH] + [CH2]CC(=O)O | 309.7
P-H: CS(=O)[P]CCC(=O)O + hydrogen atom ([H]) | 336.0
C-C: [CH2]PS(C)=O + [CH2]C(=O)O | 343.5
C-C: [CH2]CPS(C)=O + O=[C]O | 383.0
C-H: CS(=O)P[CH]CC(=O)O + hydrogen atom ([H]) | 385.5
C-H: CS(=O)PC[CH]C(=O)O + hydrogen atom ([H]) | 385.6
C-H: [CH2]S(=O)PCCC(=O)O + hydrogen atom ([H]) | 414.7
C-O: CS(=O)PCC[C]=O + hydroxyl radical ([OH]) | 460.1
O-H: CS(=O)PCCC([O])=O + hydrogen atom ([H]) | 462.0

### CSCPC(C)=O

C-P: CSC[PH] + acetyl radical (C[C]=O) | 268.1
C-P: [CH2]SC + CC(=O)[PH] | 276.1
C-S: C[S] + [CH2]PC(C)=O | 288.1
C-S: methyl radical ([CH3]) + CC(=O)PC[S] | 300.7
C-C: CSCP[C]=O + methyl radical ([CH3]) | 330.4
P-H: CSC[P]C(C)=O + hydrogen atom ([H]) | 333.8
C-H: CS[CH]PC(C)=O + hydrogen atom ([H]) | 371.4
C-H: [CH2]SCPC(C)=O + hydrogen atom ([H]) | 394.0
C-H: [CH2]C(=O)PCSC + hydrogen atom ([H]) | 403.2

### CSCPCCO

C-P: [CH2]SC + OCC[PH] | 275.5
C-S: C[S] + [CH2]PCCO | 289.2
C-S: methyl radical ([CH3]) + OCCPC[S] | 303.2
C-P: CSC[PH] + [CH2]CO | 308.2
P-H: CSC[P]CCO + hydrogen atom ([H]) | 336.7
C-C: [CH2]PCSC + [CH2]O | 347.0
C-H: CS[CH]PCCO + hydrogen atom ([H]) | 370.5
C-H: CSCPC[CH]O + hydrogen atom ([H]) | 389.0
C-O: [CH2]CPCSC + hydroxyl radical ([OH]) | 392.1
C-H: [CH2]SCPCCO + hydrogen atom ([H]) | 398.3
C-H: CSCP[CH]CO + hydrogen atom ([H]) | 406.2
O-H: CSCPCC[O] + hydrogen atom ([H]) | 443.1

### CSCPSC

C-P: [CH2]SC + CS[PH] | 244.5
C-S: CSCP[S] + methyl radical ([CH3]) | 257.6
P-S: CSC[PH] + C[S] | 280.6
C-S: C[S] + [CH2]PSC | 285.9
C-S: methyl radical ([CH3]) + CSPC[S] | 303.3
P-H: CSC[P]SC + hydrogen atom ([H]) | 316.1
C-H: CS[CH]PSC + hydrogen atom ([H]) | 365.5
C-H: [CH2]SCPSC + hydrogen atom ([H]) | 392.5
C-H: [CH2]SPCSC + hydrogen atom ([H]) | 397.1

### CSPC[SiH3]

C-S: methyl radical ([CH3]) + [SiH3]CP[S] | 252.5
P-S: C[S] + [SiH3]C[PH] | 272.9
C-P: CS[PH] + [CH2][SiH3] | 273.1
P-H: CS[P]C[SiH3] + hydrogen atom ([H]) | 310.2
C-Si: [CH2]PSC + [SiH3] | 348.1
Si-H: CSPC[SiH2] + hydrogen atom ([H]) | 383.2
C-H: CSP[CH][SiH3] + hydrogen atom ([H]) | 388.8
C-H: [CH2]SPC[SiH3] + hydrogen atom ([H]) | 397.2

### C[Si](C)(C)CPB(O)O

C-P: [CH2][Si](C)(C)C + OB(O)[PH] | 301.6
P-H: C[Si](C)(C)C[P]B(O)O + hydrogen atom ([H]) | 331.0
B-P: C[Si](C)(C)C[PH] + O[B]O | 341.2
C-Si: C[Si](C)C + [CH2]PB(O)O | 368.0
C-H: C[Si](C)(C)[CH]PB(O)O + hydrogen atom ([H]) | 388.2
C-Si: methyl radical ([CH3]) + C[Si](C)CPB(O)O | 388.9
O-H: C[Si](C)(C)CPB([O])O + hydrogen atom ([H]) | 409.8
C-H: [CH2][Si](C)(C)CPB(O)O + hydrogen atom ([H]) | 423.5
B-O: C[Si](C)(C)CP[B]O + hydroxyl radical ([OH]) | 606.8

### C[Si](C)(C)PCCc1ccccc1

C-P: C[Si](C)(C)[PH] + [CH2]Cc1ccccc1 | 297.9
C-C: [CH2]P[Si](C)(C)C + benzyl radical ([CH2]c1ccccc1) | 300.6
P-Si: C[Si](C)C + [PH]CCc1ccccc1 | 316.9
P-H: C[Si](C)(C)[P]CCc1ccccc1 + hydrogen atom ([H]) | 341.5
C-H: C[Si](C)(C)PC[CH]c1ccccc1 + hydrogen atom ([H]) | 362.5
C-Si: methyl radical ([CH3]) + C[Si](C)PCCc1ccccc1 | 375.3
C-H: C[Si](C)(C)P[CH]Cc1ccccc1 + hydrogen atom ([H]) | 391.5
C-H: [CH2][Si](C)(C)PCCc1ccccc1 + hydrogen atom ([H]) | 421.4
C-C: [CH2]CP[Si](C)(C)C + phenyl radical ([c]1ccccc1) | 427.1
C-H: C[Si](C)(C)PCCc1[c]cccc1 + hydrogen atom ([H]) | 469.6
C-H: C[Si](C)(C)PCCc1c[c]ccc1 + hydrogen atom ([H]) | 470.7
C-H: C[Si](C)(C)PCCc1cc[c]cc1 + hydrogen atom ([H]) | 472.6